Bond dissociation enthalpies, computed (gas phase, 298.15 K, machine-learned potential, ±2 kJ/mol):

CCC(O)CC(C)=O

| bond | radicals formed | bond dissociation enthalpy (kJ/mol) |
| --- | --- | --- |
| O-H | CCC([O])CC(C)=O + hydrogen atom ([H]) | 452 |
| C-H | [CH2]CC(O)CC(C)=O + hydrogen atom ([H]) | 424 |
| C-H | C[CH]C(O)CC(C)=O + hydrogen atom ([H]) | 418 |
| C-O | CC[CH]CC(C)=O + hydroxyl radical ([OH]) | 413 |
| C-H | [CH2]C(=O)CC(O)CC + hydrogen atom ([H]) | 403 |
| C-H | CCC(O)[CH]C(C)=O + hydrogen atom ([H]) | 394 |
| C-H | CC[C](O)CC(C)=O + hydrogen atom ([H]) | 392 |
| C-C | methyl radical ([CH3]) + [CH2]C(O)CC(C)=O | 380 |
| C-C | [CH2]C(O)CC + acetyl radical (C[C]=O) | 363 |
| C-C | ethyl radical ([CH2]C) + CC(=O)C[CH]O | 360 |
| C-C | CCC(O)C[C]=O + methyl radical ([CH3]) | 358 |
| C-C | CC[CH]O + [CH2]C(C)=O | 351 |

CCCC(=O)CC(O)C(C)(C)C

| bond | radicals formed | bond dissociation enthalpy (kJ/mol) |
| --- | --- | --- |
| O-H | CCCC(=O)CC([O])C(C)(C)C + hydrogen atom ([H]) | 450 |
| C-H | [CH2]CCC(=O)CC(O)C(C)(C)C + hydrogen atom ([H]) | 426 |
| C-H | [CH2]C(C)(C)C(O)CC(=O)CCC + hydrogen atom ([H]) | 424 |
| C-H | C[CH]CC(=O)CC(O)C(C)(C)C + hydrogen atom ([H]) | 412 |
| C-O | CCCC(=O)C[CH]C(C)(C)C + hydroxyl radical ([OH]) | 407 |
| C-H | CCCC(=O)C[C](O)C(C)(C)C + hydrogen atom ([H]) | 393 |
| C-H | CCCC(=O)[CH]C(O)C(C)(C)C + hydrogen atom ([H]) | 390 |
| C-H | CC[CH]C(=O)CC(O)C(C)(C)C + hydrogen atom ([H]) | 383 |
| C-C | methyl radical ([CH3]) + [CH2]CC(=O)CC(O)C(C)(C)C | 375 |
| C-C | CCCC(=O)CC(O)[C](C)C + methyl radical ([CH3]) | 368 |
| C-C | CCC[C]=O + [CH2]C(O)C(C)(C)C | 359 |
| C-C | [CH2]CC + CC(C)(C)C(O)C[C]=O | 356 |
| C-C | ethyl radical ([CH2]C) + [CH2]C(=O)CC(O)C(C)(C)C | 349 |
| C-C | [CH2]C(=O)CCC + CC(C)(C)[CH]O | 347 |
| C-C | CCCC(=O)C[CH]O + tert-butyl radical (C[C](C)C) | 345 |